Computed reaction enthalpies from bond strengths (gas phase, 298.15 K, bond dissociation enthalpies in kJ/mol, from a machine-learned potential, ±1.9 kJ/mol)

C#CCCC=C=C + OO (hydrogen peroxide) → C#CCCO ((2-hydroxyethyl)acetylene) + C=C=CO: ΔH -205.9 kJ/mol
  broken: C-C in C#CCCC=C=C 337.0, O-O in OO (hydrogen peroxide) 209.5
  formed: C-O in C#CCCO ((2-hydroxyethyl)acetylene) 401.7, C-O in C=C=CO 350.7

C=C(C)C=C=CC + C (methane) → C=C(C)C (isobutene) + C=C=CC: ΔH 31.5 kJ/mol
  broken: C-C in C=C(C)C=C=CC 384.4, C-H in C (methane) 438.0
  formed: C-C in C=C(C)C (isobutene) 415.3, C-H in C=C=CC 375.6

C=C=CCC#CC + O (water) → CC#CCO + C=C=C (allene): ΔH 60.4 kJ/mol
  broken: C-C in C=C=CCC#CC 280.4, O-H in O (water) 496.4
  formed: C-O in CC#CCO 337.3, C-H in C=C=C (allene) 379.1